Enthalpies of isomers (calculated, gas phase, 298.15 K)

C7H8F4O (±0.01 eV)

| isomer | ΔH relative to the lowest isomer listed (eV) |
| --- | --- |
| C=C[C@@H](O/C=C/CF)C(F)(F)F | 0.000 |
| C=C[C@@H](O/C=C\CF)C(F)(F)F | 0.041 |

C9H19N3O4S (±0.012 eV)

| isomer | ΔH relative to the lowest isomer listed (eV) |
| --- | --- |
| CC(=O)CS(=O)(=O)[C@@H]1[C@@H](O)[C@H](N)CC[C@H]1NN | 0.000 |
| CC(=O)CS(=O)(=O)[C@@H]1[C@@H](O)[C@@H](N)CC[C@@H]1NN | 0.047 |
| CC(=O)CS(=O)(=O)[C@@H]1[C@@H](O)[C@@H](N)CC[C@H]1NN | 0.066 |

C17H26N2OS (±0.013 eV)

| isomer | ΔH relative to the lowest isomer listed (eV) |
| --- | --- |
| OCCN(CS[C@@]12CCCC[C@@H]1CNC2)c1ccccc1 | 0.000 |
| OCCN(CS[C@@]12CCCC[C@H]1CNC2)c1ccccc1 | 0.119 |

C12H20N6O2S (±0.013 eV)

| isomer | ΔH relative to the lowest isomer listed (eV) |
| --- | --- |
| O=C(CSC/C=N/O)Nc1ncnn1C[C@@H]1CCCCN1 | 0.000 |
| O=C(CSC/C=N\O)Nc1ncnn1C[C@@H]1CCCCN1 | 0.053 |

C4H7BrO (±0.007 eV)

| isomer | ΔH relative to the lowest isomer listed (eV) |
| --- | --- |
| C[C@@H](Br)[C@@H]1CO1 | 0.000 |
| C[C@@H](Br)[C@H]1CO1 | 0.042 |

C15H19F2N3O3S (±0.015 eV)

| isomer | ΔH relative to the lowest isomer listed (eV) |
| --- | --- |
| C#C[C@@]1(C(F)F)C[C@H](OCC)C[C@H]1N(Cc1cnsn1)C(=O)OC | 0.000 |
| C#C[C@@]1(C(F)F)C[C@@H](OCC)C[C@H]1N(Cc1cnsn1)C(=O)OC | 0.009 |
| C#C[C@@]1(C(F)F)C[C@H](OCC)C[C@@H]1N(Cc1cnsn1)C(=O)OC | 0.147 |
| C#C[C@@]1(C(F)F)C[C@@H](OCC)C[C@@H]1N(Cc1cnsn1)C(=O)OC | 0.194 |